Geometry (calculated, isolated molecules, Å, at the energy minimum)

28
C9H8F4N3OPS2
N -1.8991 -1.4801 -0.9059
C -0.6826 -4.6600 0.8831
C -1.5976 2.7229 -0.6794
H 0.0987 5.7599 -0.0499
C -0.3400 -0.0297 -0.3023
C -0.9347 -2.3124 -0.6378
C 1.9665 3.8127 1.7659
H -2.3725 2.0353 -0.9619
C -0.3415 2.4173 -0.2319
O 1.7329 3.4853 0.4728
N -1.5709 -0.1665 -0.7212
H 0.2969 -4.0860 -2.7034
C 0.3181 -4.5606 -1.7228
H -0.6810 -5.7499 0.8958
C -0.2590 4.7545 -0.1829
F 1.2228 3.0949 2.6047
F 1.7235 5.0955 2.0150
C 0.4087 3.5946 0.0535
S 0.5282 -1.5153 -0.1085
H 0.3048 -4.2975 1.1602
H 1.2051 1.1774 0.2542
S -1.8339 4.4201 -0.7445
N 0.2458 1.1711 -0.0439
H 0.3337 -5.6436 -1.8497
F 3.2387 3.5682 2.0124
F 1.5058 -4.1925 -1.0921
H -1.4160 -4.3124 1.6080
P -1.2014 -4.1032 -0.7874
SMILES: C[P@](CF)c1nnc(Nc2cscc2OC(F)(F)F)s1

21
C10H9ClO
H -1.7973 0.3498 2.6593
C 1.9479 -1.4645 -0.4563
C -0.4729 1.6957 -0.7058
H -0.1124 2.0804 -1.6512
C 1.0006 -1.4482 -1.5885
H -0.7203 3.6503 0.1646
C -0.8125 2.5837 0.3054
H 2.8763 -0.9294 -0.6179
C -1.4195 0.7165 1.7166
O -0.2985 -1.9973 -1.3789
H -1.1786 -1.2272 0.8360
H 1.4281 -1.6983 -2.5552
C -0.2100 -0.5961 -1.6204
H 2.4531 -2.0857 1.4878
C -0.5889 0.3190 -0.5164
H -0.5601 -0.2969 -2.6039
C -1.2833 2.0817 1.5121
C -1.0688 -0.1622 0.6975
H 0.8089 -2.6527 0.8460
C 1.7243 -2.1003 0.6915
Cl -1.7160 3.1816 2.7778
SMILES: C=C[C@H]1O[C@H]1c1ccc(Cl)cc1

23
C7H13NO2
H 1.7665 0.8575 -2.7510
H -4.4316 -0.4651 0.7347
H 1.1626 1.8413 1.4260
H 2.2280 -0.3243 -1.4377
H 3.2311 2.6063 -1.6972
N -0.0179 0.2921 0.7216
H 3.7039 1.4216 -0.3990
C 1.2177 1.0498 0.6783
C -1.4162 -1.6772 0.6025
C -3.7118 -1.2765 0.6908
C -0.0386 -1.0464 0.5812
H -1.4581 -2.3546 1.4614
H -1.5186 -2.2778 -0.3062
H -3.8426 -1.9250 1.5613
O -2.4255 -0.6980 0.6802
O 0.9506 -1.7517 0.4594
H 0.8372 2.3935 -1.0188
C 2.9514 1.7527 -1.0996
H -3.8830 -1.8635 -0.2155
C 2.0743 0.7042 -1.7283
H 2.0142 0.3653 0.9666
H -0.9090 0.7548 0.7699
C 1.5152 1.6210 -0.6805
SMILES: COCC(=O)NCC1CC1

20
C8H10BrN
H 0.1857 1.0256 2.2695
H 1.4256 2.9387 0.1620
N 0.6101 -0.9262 0.4849
C -0.4764 1.5892 1.6136
H -0.7534 1.9253 -0.4883
H -1.7551 -2.2728 -2.2481
C -0.1762 -0.0831 -0.2063
C -0.2821 -2.7683 -0.7732
C -1.0923 -1.8960 -1.4819
H 1.6494 1.7474 -1.1245
C 0.5423 -2.2061 0.1965
H -1.6605 0.1676 -1.7338
C 1.3538 1.8796 -0.0840
H -0.4088 2.6449 1.8747
H -1.4984 1.2554 1.7908
H 2.0537 1.3287 0.5426
H -0.2802 -3.8313 -0.9544
C -0.0664 1.3748 0.1585
C -1.0408 -0.5360 -1.1967
Br 1.6702 -3.3573 1.1981
SMILES: CC(C)c1cccc(Br)n1